Computed enthalpies of homolysis of CC(O)(C#N)OC(F)(F)F (isolated molecules, 298.15 K, machine-learned potential, ±0.5 kcal/mol)

bond: radicals formed; enthalpy of homolysis (kcal/mol)
C-C: [CH3] + N#C[C](O)OC(F)(F)F; 85.8
C-O: C[C](C#N)OC(F)(F)F + [OH]; 89.5
C-C: C[C](O)OC(F)(F)F + [C]#N; 108.2
C-O: C[C](O)C#N + [O]C(F)(F)F; 84.7
C-O: CC([O])(O)C#N + F[C](F)F; 102.4
C-F: CC(O)(C#N)O[C](F)F + [F]; 126.2
C-H: [CH2]C(O)(C#N)OC(F)(F)F + [H]; 105.7
O-H: CC([O])(C#N)OC(F)(F)F + [H]; 110.9